A distorted molecule: computed positions (Å), relaxed positions (Å), forces (eV/Å, ±0.009) and work on the way back, half of force times distance (eV); atoms in the order of the SMILES, hydrogens last

## N#Cc1ccc(CSSCCCl)cc1

atom x y z x0 y0 z0 Fx Fy Fz work
N1 -0.353 3.967 2.858 -0.433 3.820 2.880 0.742 -6.928 -1.068 0.468
C2 -0.193 2.761 2.602 -0.164 2.782 2.439 0.348 5.910 -0.316 0.093
C3 0.177 1.473 1.932 0.168 1.496 1.898 1.522 3.850 -0.839 0.052
C4 -0.707 0.477 2.085 -0.635 0.393 2.187 -0.893 -2.158 1.514 0.136
C5 -0.350 -0.746 1.646 -0.311 -0.849 1.655 1.552 -5.033 -2.367 0.279
C6 0.966 -0.970 0.781 0.805 -1.002 0.835 -10.990 -3.785 5.959 1.106
C7 1.046 -2.230 0.198 1.091 -2.320 0.192 3.975 -1.124 -2.928 0.149
S8 0.715 -2.230 -1.619 0.683 -2.332 -1.591 0.244 0.191 0.463 -0.007
S9 -1.245 -1.814 -1.575 -1.309 -1.934 -1.613 -1.047 -4.724 -0.026 0.317
C10 -1.444 -0.182 -1.699 -1.387 -0.117 -1.679 3.951 4.884 1.227 0.284
C11 -0.850 0.404 -2.954 -0.790 0.419 -2.958 4.390 0.655 1.903 0.133
Cl12 -0.763 2.173 -2.897 -0.813 2.206 -2.931 -0.538 0.817 0.130 0.025
C13 1.550 0.111 0.647 1.607 0.108 0.562 10.265 1.802 -6.850 0.581
C14 1.303 1.310 1.040 1.298 1.352 1.087 -3.316 5.286 4.627 0.228
H15 -1.524 0.566 2.768 -1.503 0.513 2.817 -0.579 0.219 0.044 -0.011
H16 -0.957 -1.757 1.826 -0.940 -1.704 1.866 1.125 2.616 -0.302 0.073
H17 0.609 -3.056 0.606 0.545 -3.127 0.675 -1.934 -1.554 1.347 0.164
H18 2.104 -2.515 0.241 2.157 -2.555 0.213 0.266 -0.127 -0.419 0.015
H19 -2.404 0.152 -1.602 -2.451 0.113 -1.621 -2.876 0.203 0.303 0.061
H20 -0.884 0.332 -0.805 -0.894 0.307 -0.808 -1.012 -0.653 -1.559 0.016
H21 -1.299 0.166 -3.850 -1.354 0.100 -3.829 -0.882 -0.889 -1.747 0.035
H22 0.323 0.210 -2.925 0.248 0.116 -3.061 -2.631 -0.428 -0.522 0.154
H23 2.549 0.011 -0.094 2.469 -0.001 -0.083 -2.273 0.431 1.757 0.098
H24 1.926 2.150 0.892 1.914 2.211 0.870 0.590 0.538 -0.332 0.017

Sum of the work: 4.464 eV. Energy above the relaxed shape: 4.533 eV